Conformers, computed (gas phase, atoms numbered as in the SMILES, hydrogens last, ±0.4 kJ/mol)

CP(C)COC(=N)COC(F)(F)F

| conformer | shape | ΔE (kJ/mol) |
| --- | --- | --- |
| 1 | C1-P2-C4-O5 50°; P2-C4-O5-C6 178°; C4-O5-C6-N7 -1°; O5-C6-C8-O9 179°; C6-C8-O9-C10 -108° | 0.00 |
| 2 | C1-P2-C4-O5 -74°; P2-C4-O5-C6 -179°; C4-O5-C6-N7 0°; O5-C6-C8-O9 179°; C6-C8-O9-C10 180° | 2.33 |
| 3 | C1-P2-C4-O5 -74°; P2-C4-O5-C6 -175°; C4-O5-C6-N7 0°; O5-C6-C8-O9 180°; C6-C8-O9-C10 108° | 4.39 |
| 4 | C1-P2-C4-O5 50°; P2-C4-O5-C6 173°; C4-O5-C6-N7 4°; O5-C6-C8-O9 40°; C6-C8-O9-C10 79° | 8.47 |

CP(C)COC(=N)Cc1ccc(N)cc1

| conformer | shape | ΔE (kJ/mol) |
| --- | --- | --- |
| 1 | C1-P2-C4-O5 51°; P2-C4-O5-C6 103°; C4-O5-C6-N7 4°; O5-C6-C8-C9 68°; C6-C8-C9-C10 -93° | 0.00 |
| 2 | C1-P2-C4-O5 51°; P2-C4-O5-C6 103°; C4-O5-C6-N7 4°; O5-C6-C8-C9 68°; C6-C8-C9-C10 -91° | 0.08 |
| 3 | C1-P2-C4-O5 47°; P2-C4-O5-C6 151°; C4-O5-C6-N7 6°; O5-C6-C8-C9 58°; C6-C8-C9-C10 72° | 2.54 |
| 4 | C1-P2-C4-O5 174°; P2-C4-O5-C6 178°; C4-O5-C6-N7 0°; O5-C6-C8-C9 -179°; C6-C8-C9-C10 89° | 4.58 |

CP(C)COC(=N)Cc1ccccc1

| conformer | shape | ΔE (kJ/mol) |
| --- | --- | --- |
| 1 | C1-P2-C4-O5 -50°; P2-C4-O5-C6 180°; C4-O5-C6-N7 0°; O5-C6-C8-C9 -180°; C6-C8-C9-C10 88° | 0.00 |
| 2 | C1-P2-C4-O5 -52°; P2-C4-O5-C6 102°; C4-O5-C6-N7 3°; O5-C6-C8-C9 65°; C6-C8-C9-C10 81° | 0.17 |
| 3 | C1-P2-C4-O5 74°; P2-C4-O5-C6 177°; C4-O5-C6-N7 0°; O5-C6-C8-C9 180°; C6-C8-C9-C10 89° | 4.71 |
| 4 | C1-P2-C4-O5 -52°; P2-C4-O5-C6 170°; C4-O5-C6-N7 6°; O5-C6-C8-C9 64°; C6-C8-C9-C10 -109° | 8.48 |
| 5 | C1-P2-C4-O5 54°; P2-C4-O5-C6 -159°; C4-O5-C6-N7 -8°; O5-C6-C8-C9 -55°; C6-C8-C9-C10 106° | 8.55 |

CS(=O)(=O)CC(=N)OCN

| conformer | shape | ΔE (kJ/mol) |
| --- | --- | --- |
| 1 | C1-S2-C5-C6 58°; S2-C5-C6-N7 47°; C5-C6-O8-C9 -180°; C6-O8-C9-N10 71°; O8-C9-N10-H19 -65°; hydrogen bond N7-H···O3 2.22 Å | 0.00 |
| 2 | C1-S2-C5-C6 -58°; S2-C5-C6-N7 -48°; C5-C6-O8-C9 177°; C6-O8-C9-N10 73°; O8-C9-N10-H19 59°; hydrogen bond N7-H···O4 2.25 Å | 0.19 |
| 3 | C1-S2-C5-C6 179°; S2-C5-C6-N7 51°; C5-C6-O8-C9 -180°; C6-O8-C9-N10 -72°; O8-C9-N10-H19 -58° | 6.61 |
| 4 | C1-S2-C5-C6 -57°; S2-C5-C6-N7 -47°; C5-C6-O8-C9 178°; C6-O8-C9-N10 -178°; O8-C9-N10-H19 -61°; hydrogen bond N7-H···O4 2.25 Å | 6.85 |
| 5 | C1-S2-C5-C6 -56°; S2-C5-C6-N7 -50°; C5-C6-O8-C9 179°; C6-O8-C9-N10 179°; O8-C9-N10-H19 61°; hydrogen bond N7-H···O3 2.27 Å | 6.89 |